One bond to hydrogen stretched or pressed, calculated positions (bohr) and forces (hartree/bohr, ±0.00018). Atoms in the order of the SMILES, hydrogens last

| molecule | bond | relaxed length (bohr) | length (bohr) | force on H, away from its neighbour (hartree/bohr) | energy above the relaxed shape (hartree) |
| --- | --- | --- | --- | --- | --- |
| CS(=O)(=O)C(=O)C(=O)Cc1ccccc1 | C13–H23 | 2.042 | 2.246 | -0.0544 | 0.0062 |

CS(=O)(=O)C(=O)C(=O)Cc1ccccc1

atom x y z Fx Fy Fz
C1 -0.493 1.966 -6.376 -0.0001 -0.0003 -0.0005
S2 -0.950 -1.114 -5.188 0.0000 -0.0002 0.0000
O3 -0.413 -2.891 -7.150 0.0000 0.0001 0.0001
O4 -3.276 -1.190 -3.805 -0.0001 0.0000 0.0000
C5 1.570 -1.271 -2.796 -0.0004 -0.0005 -0.0003
O6 3.235 0.263 -2.759 0.0005 0.0004 0.0001
C7 1.358 -3.485 -0.928 -0.0006 -0.0009 -0.0002
O8 0.390 -5.419 -1.638 0.0006 0.0010 0.0004
C9 2.368 -2.970 1.679 -0.0002 -0.0007 0.0001
C10 0.851 -0.856 2.855 -0.0003 0.0003 0.0000
C11 -1.764 -1.104 3.095 0.0009 0.0004 0.0002
C12 -3.193 0.840 4.132 -0.0016 0.0015 0.0009
C13 -2.021 3.053 4.934 -0.0276 0.0369 0.0196
C14 0.581 3.318 4.684 -0.0003 0.0012 0.0006
C15 2.009 1.374 3.637 -0.0010 0.0001 0.0002
H16 -1.953 2.193 -7.806 0.0000 0.0000 0.0001
H17 1.373 2.100 -7.213 0.0001 0.0000 0.0000
H18 -0.741 3.323 -4.860 -0.0001 0.0003 0.0004
H19 2.224 -4.718 2.755 0.0001 0.0003 -0.0002
H20 4.347 -2.418 1.534 0.0003 0.0001 0.0000
H21 -2.685 -2.816 2.457 -0.0003 0.0000 -0.0001
H22 -5.217 0.629 4.303 0.0002 -0.0001 -0.0001
H23 -3.244 4.716 5.820 0.0296 -0.0402 -0.0215
H24 1.500 5.037 5.293 0.0002 0.0001 0.0000
H25 4.030 1.592 3.421 0.0001 0.0001 0.0000